Calculated positions (Å) and forces (kcal/mol/Å, ±0.2), distorted molecules. Atoms in the order of the SMILES, hydrogens last

CS/C=C/C=C\C=C\C(F)F

Energy above the relaxed shape: 147.7 kcal/mol

Positions:
C1 1.494 -3.639 -3.363
S2 1.041 -1.766 -2.953
C3 0.646 -1.959 -1.290
C4 0.254 -0.889 -0.466
C5 -0.082 -0.924 0.711
C6 -0.561 0.033 1.734
C7 -0.547 1.623 1.310
C8 -1.007 2.534 2.129
C9 -0.860 3.846 1.721
F10 -2.242 4.508 1.884
F11 -0.163 4.639 2.564
H12 0.380 -4.108 -3.068
H13 2.143 -3.892 -2.572
H14 1.682 -3.826 -4.195
H15 0.536 -2.801 -0.828
H16 0.328 0.203 -1.157
H17 -0.097 -1.911 1.200
H18 -0.877 -0.196 2.636
H19 -0.264 1.672 0.328
H20 -1.136 2.182 3.024
H21 -0.447 4.148 0.779

Forces:
C1 -188.7 84.2 339.6
S2 16.8 -35.8 -15.2
C3 -9.9 133.1 -18.8
C4 98.7 85.9 -345.6
C5 -112.0 7.3 350.0
C6 70.1 81.4 -199.2
C7 -17.0 -151.1 39.9
C8 39.9 -15.6 -91.9
C9 -64.5 131.3 28.2
F10 49.9 -28.8 -22.0
F11 14.8 -5.1 18.3
H12 71.5 18.2 -22.1
H13 23.2 -11.7 7.2
H14 76.4 -55.1 -301.5
H15 -4.3 -127.2 45.6
H16 -8.2 -64.9 53.0
H17 1.6 0.3 -9.1
H18 -29.4 -33.8 94.1
H19 16.6 22.7 -50.9
H20 -32.4 -18.3 122.0
H21 -13.1 -17.1 -21.9

CC(=O)c1ncccc1F

Energy above the relaxed shape: 6.3 kcal/mol

Positions:
C1 -1.982 -0.461 -1.767
C2 -0.537 0.078 -1.722
O3 0.003 0.522 -2.688
C4 0.021 0.109 -0.356
N5 -0.631 -0.352 0.675
C6 -0.140 -0.387 1.890
C7 1.165 0.025 2.184
C8 1.900 0.555 1.155
C9 1.366 0.571 -0.126
F10 2.141 1.009 -1.141
H11 -2.637 0.132 -1.126
H12 -2.320 -0.376 -2.787
H13 -1.973 -1.478 -1.411
H14 -0.783 -0.782 2.680
H15 1.542 -0.023 3.206
H16 2.962 0.878 1.299

Forces:
C1 19.0 13.2 -3.6
C2 -66.4 -7.8 18.0
O3 21.6 7.0 -19.9
C4 89.3 22.0 1.9
N5 -46.8 -14.0 0.4
C6 14.6 -2.8 22.7
C7 -21.0 0.6 13.8
C8 44.0 7.0 -14.9
C9 -15.6 -1.6 -13.6
F10 -11.1 -4.9 18.3
H11 4.5 -2.7 1.8
H12 -2.0 -4.4 -6.2
H13 -5.8 -8.2 1.7
H14 3.8 2.3 -7.4
H15 -1.0 -0.3 -8.8
H16 -27.1 -5.2 -4.4